Relaxed molecules: calculated positions (Å); atoms in the order of the SMILES, hydrogens last

CCOC(=S)COc1ccccc1

Bonds of each atom but hydrogen, with their lengths:
C1: C2 1.506, H14 1.089, H15 1.088, H16 1.088
C2: C1 1.506, O3 1.439, H17 1.089, H18 1.089
O3: C2 1.439, C4 1.318
C4: O3 1.318, S5 1.631, C6 1.519
S5: C4 1.631
C6: C4 1.519, O7 1.405, H19 1.091, H20 1.089
O7: C6 1.405, C8 1.366
C8: O7 1.366, C9 1.395, C13 1.391
C9: C8 1.395, C10 1.385, H21 1.081
C10: C9 1.385, C11 1.394, H22 1.082
C11: C10 1.394, C12 1.386, H23 1.080
C12: C11 1.386, C13 1.395, H24 1.081
C13: C8 1.391, C12 1.395, H25 1.081

25
CCOC(=S)COc1ccccc1
C -2.195 0.198 2.480
C -1.651 1.410 1.770
O -1.413 1.020 0.405
C -0.880 1.905 -0.413
S -0.502 3.454 -0.072
C -0.682 1.319 -1.800
O -0.619 -0.084 -1.836
C 0.493 -0.672 -1.304
C 0.523 -2.065 -1.368
C 1.610 -2.756 -0.860
C 2.678 -2.070 -0.284
C 2.640 -0.686 -0.224
C 1.552 0.025 -0.731
H -2.386 0.444 3.523
H -1.481 -0.622 2.441
H -3.127 -0.130 2.025
H -0.708 1.755 2.192
H -2.347 2.247 1.771
H 0.200 1.780 -2.246
H -1.551 1.591 -2.397
H -0.313 -2.580 -1.820
H 1.625 -3.836 -0.915
H 3.525 -2.611 0.111
H 3.460 -0.140 0.220
H 1.550 1.104 -0.666

CC(=O)CC#CC1CC1

Bonds of each atom but hydrogen, with their lengths:
C1: C2 1.504, H10 1.091, H11 1.085, H12 1.088
C2: C1 1.504, O3 1.209, C4 1.527
O3: C2 1.209
C4: C2 1.527, C5 1.459, H13 1.093, H14 1.088
C5: C4 1.459, C6 1.208
C6: C5 1.208, C7 1.439
C7: C6 1.439, C8 1.511, C9 1.511, H15 1.080
C8: C7 1.511, C9 1.495, H16 1.079, H17 1.078
C9: C7 1.511, C8 1.495, H18 1.078, H19 1.078

19
CC(=O)CC#CC1CC1
C -0.985 0.594 -2.552
C -1.883 -0.455 -1.956
O -3.079 -0.466 -2.133
C -1.218 -1.555 -1.132
C -0.223 -1.055 -0.189
C 0.597 -0.606 0.576
C 1.572 -0.067 1.487
C 1.481 1.387 1.887
C 1.146 0.323 2.883
H -0.187 0.119 -3.124
H -1.565 1.254 -3.189
H -0.506 1.159 -1.755
H -0.736 -2.235 -1.839
H -2.007 -2.109 -0.627
H 2.568 -0.472 1.387
H 0.666 1.956 1.466
H 2.409 1.923 2.002
H 0.107 0.175 3.131
H 1.846 0.131 3.680